Electron affinities of radicals (computed, isolated molecules, 298.15 K, machine-learned potential, ±2 kJ/mol)

{"radical": "[NH]CC=CC1CC1", "anion": "[NH-]CC=CC1CC1", "electron_affinity_kj_per_mol": 87}
{"radical": "CN(C)C[N]S(=O)(=O)CS", "anion": "CN(C)C[N-]S(=O)(=O)CS", "electron_affinity_kj_per_mol": 326}
{"radical": "CN(C)CNS(=O)(=O)[CH]S", "anion": "CN(C)CNS(=O)(=O)[CH-]S", "electron_affinity_kj_per_mol": 219}
{"radical": "CN(C)CNS(=O)(=O)C[S]", "anion": "CN(C)CNS(=O)(=O)C[S-]", "electron_affinity_kj_per_mol": 291}